Bond dissociation enthalpies, calculated (gas phase, 298.15 K, some bonds left out, machine-learned potential, ±0.5 kcal/mol)

CNC(=O)C(N)Oc1ccccc1:

bond	radicals formed	bond dissociation enthalpy (kcal/mol)
C-O	CNC(=O)[CH]N + [O]c1ccccc1	53.6
C-N	CNC(=O)[CH]Oc1ccccc1 + [NH2]	81.7
C-C	CN[C]=O + N[CH]Oc1ccccc1	83.8
C-H	CNC(=O)[C](N)Oc1ccccc1 + [H]	84.1
C-H	[CH2]NC(=O)C(N)Oc1ccccc1 + [H]	93.7
C-N	[CH3] + [NH]C(=O)C(N)Oc1ccccc1	97.0
C-O	CNC(=O)C(N)[O] + [c]1ccccc1	98.3
C-N	C[NH] + NC([C]=O)Oc1ccccc1	99.4
N-H	CNC(=O)C([NH])Oc1ccccc1 + [H]	100.8
C-H	CNC(=O)C(N)Oc1c[c]ccc1 + [H]	112.7
C-H	CNC(=O)C(N)Oc1[c]cccc1 + [H]	112.9
C-H	CNC(=O)C(N)Oc1cc[c]cc1 + [H]	113.7

OCC(Br)CO:

bond	radicals formed	bond dissociation enthalpy (kcal/mol)
C-Br	OC[CH]CO + [Br]	73.1
C-H	O[CH]C(Br)CO + [H]	86.7
C-C	[CH2]O + OC[CH]Br	88.3
C-O	[OH] + [CH2]C(Br)CO	92.3
C-H	OC[C](Br)CO + [H]	99.1
O-H	[O]CC(Br)CO + [H]	105.7